Computed enthalpies of isomers (isolated molecules, 298.15 K, ±0.9 kJ/mol)

C11H18N2O4

{"isomer": "COC(=O)[C@@]12NCC[C@]1(NO)CC[C@@H]2C(C)=O", "relative_enthalpy_kj_per_mol": 0.0}
{"isomer": "COC(=O)[C@@]12NCC[C@]1(NO)CC[C@H]2C(C)=O", "relative_enthalpy_kj_per_mol": 8.2}
{"isomer": "COC(=O)[C@@]12NCC[C@@]1(NO)CC[C@H]2C(C)=O", "relative_enthalpy_kj_per_mol": 60.6}
{"isomer": "COC(=O)[C@@]12NCC[C@@]1(NO)CC[C@@H]2C(C)=O", "relative_enthalpy_kj_per_mol": 73.4}

C11H19NO3S

{"isomer": "NS(=O)(=O)[C@@H]1CC[C@@H](C=O)[C@@H]2CCCC[C@H]21", "relative_enthalpy_kj_per_mol": 0.0}
{"isomer": "NS(=O)(=O)[C@@H]1CC[C@@H](C=O)[C@@H]2CCCC[C@@H]21", "relative_enthalpy_kj_per_mol": 3.9}
{"isomer": "NS(=O)(=O)[C@@H]1CC[C@@H](C=O)[C@H]2CCCC[C@@H]21", "relative_enthalpy_kj_per_mol": 29.9}
{"isomer": "NS(=O)(=O)[C@@H]1CC[C@H](C=O)[C@@H]2CCCC[C@@H]21", "relative_enthalpy_kj_per_mol": 36.4}

C7H13NO

{"isomer": "CC(C)C/N=C/CC=O", "relative_enthalpy_kj_per_mol": 0.0}
{"isomer": "CC(C)C/N=C\\CC=O", "relative_enthalpy_kj_per_mol": 17.2}

C7H12O3

{"isomer": "CC[C@@H]1C(=O)OC[C@@H]1OC", "relative_enthalpy_kj_per_mol": 0.0}
{"isomer": "CC[C@@H]1C(=O)OC[C@H]1OC", "relative_enthalpy_kj_per_mol": 2.6}

C5H10ClNO

{"isomer": "COC[C@@H]1N[C@H]1CCl", "relative_enthalpy_kj_per_mol": 0.0}
{"isomer": "COC[C@@H]1N[C@@H]1CCl", "relative_enthalpy_kj_per_mol": 11.3}

C11H12N2O

{"isomer": "CO/C(CC#N)=N/Cc1ccccc1", "relative_enthalpy_kj_per_mol": 0.0}
{"isomer": "CO/C(CC#N)=N\\Cc1ccccc1", "relative_enthalpy_kj_per_mol": 18.7}